## Computed effects of one substituent (gas phase, 298.15 K, from a machine-learned potential, ±2 kJ/mol)

### Bond dissociation enthalpy

| substituent | molecule | product | bond dissociation enthalpy (kJ/mol) |
| --- | --- | --- | --- |
| tert-butyl | CC(=O)Nc1ccc(C(C)(C)C)s1 | CC(=O)Nc1c[c]c(C(C)(C)C)s1 + [H] | 480 |
| phenyl | CC(=O)Nc1ccc(-c2ccccc2)s1 | CC(=O)Nc1c[c]c(-c2ccccc2)s1 + [H] | 481 |
| carbamoyl | CC(=O)Nc1ccc(C(N)=O)s1 | CC(=O)Nc1c[c]c(C(N)=O)s1 + [H] | 481 |
| acetyl | CC(=O)Nc1ccc(C(C)=O)s1 | CC(=O)Nc1c[c]c(C(C)=O)s1 + [H] | 481 |
| isopropyl | CC(=O)Nc1ccc(C(C)C)s1 | CC(=O)Nc1c[c]c(C(C)C)s1 + [H] | 482 |
| aminomethyl | CC(=O)Nc1ccc(CN)s1 | CC(=O)Nc1c[c]c(CN)s1 + [H] | 482 |
| ethyl | CCc1ccc(NC(C)=O)s1 | CCc1[c]cc(NC(C)=O)s1 + [H] | 482 |
| methyl | CC(=O)Nc1ccc(C)s1 | CC(=O)Nc1c[c]c(C)s1 + [H] | 482 |
| hydroxymethyl | CC(=O)Nc1ccc(CO)s1 | CC(=O)Nc1c[c]c(CO)s1 + [H] | 482 |
| H | 2-acetamidothiophene, CC(=O)Nc1cccs1 | CC(=O)Nc1c[c]cs1 + [H] | 482 |
| cyclopropyl | CC(=O)Nc1ccc(C2CC2)s1 | CC(=O)Nc1c[c]c(C2CC2)s1 + [H] | 482 |
| benzyl | CC(=O)Nc1ccc(Cc2ccccc2)s1 | CC(=O)Nc1c[c]c(Cc2ccccc2)s1 + [H] | 483 |
| vinyl | C=Cc1ccc(NC(C)=O)s1 | C=Cc1[c]cc(NC(C)=O)s1 + [H] | 483 |
| dimethylamino | CC(=O)Nc1ccc(N(C)C)s1 | CC(=O)Nc1c[c]c(N(C)C)s1 + [H] | 483 |
| formyl | CC(=O)Nc1ccc(C=O)s1 | CC(=O)Nc1c[c]c(C=O)s1 + [H] | 485 |
| acetamido | CC(=O)Nc1ccc(NC(C)=O)s1 | CC(=O)Nc1[c]cc(NC(C)=O)s1 + [H] | 485 |
| amino | CC(=O)Nc1ccc(N)s1 | CC(=O)Nc1c[c]c(N)s1 + [H] | 485 |
| methylthio | CSc1ccc(NC(C)=O)s1 | CSc1[c]cc(NC(C)=O)s1 + [H] | 485 |
| mercapto | CC(=O)Nc1ccc(S)s1 | CC(=O)Nc1c[c]c(S)s1 + [H] | 486 |
| methoxy | COc1ccc(NC(C)=O)s1 | COc1[c]cc(NC(C)=O)s1 + [H] | 486 |
| acetoxy | CC(=O)Nc1ccc(OC(C)=O)s1 | CC(=O)Nc1c[c]c(OC(C)=O)s1 + [H] | 486 |
| hydroxy | CC(=O)Nc1ccc(O)s1 | CC(=O)Nc1c[c]c(O)s1 + [H] | 487 |
| ethynyl | C#Cc1ccc(NC(C)=O)s1 | C#Cc1[c]cc(NC(C)=O)s1 + [H] | 487 |
| carboxy | CC(=O)Nc1ccc(C(=O)O)s1 | CC(=O)Nc1c[c]c(C(=O)O)s1 + [H] | 488 |
| bromo | CC(=O)Nc1ccc(Br)s1 | CC(=O)Nc1c[c]c(Br)s1 + [H] | 488 |
| methoxycarbonyl | COC(=O)c1ccc(NC(C)=O)s1 | COC(=O)c1[c]cc(NC(C)=O)s1 + [H] | 489 |
| trifluoromethyl | CC(=O)Nc1ccc(C(F)(F)F)s1 | CC(=O)Nc1c[c]c(C(F)(F)F)s1 + [H] | 489 |
| cyano | CC(=O)Nc1ccc(C#N)s1 | CC(=O)Nc1c[c]c(C#N)s1 + [H] | 489 |
| chloro | CC(=O)Nc1ccc(Cl)s1 | CC(=O)Nc1c[c]c(Cl)s1 + [H] | 489 |
| methylsulfonyl | CC(=O)Nc1ccc(S(C)(=O)=O)s1 | CC(=O)Nc1c[c]c(S(C)(=O)=O)s1 + [H] | 490 |
| fluoro | CC(=O)Nc1ccc(F)s1 | CC(=O)Nc1c[c]c(F)s1 + [H] | 492 |
| nitro | CC(=O)Nc1ccc([N+](=O)[O-])s1 | CC(=O)Nc1c[c]c([N+](=O)[O-])s1 + [H] | 495 |

### Deprotonation enthalpy

| substituent | molecule | product | deprotonation enthalpy (kJ/mol) |
| --- | --- | --- | --- |
| nitro | O=CCCCC[N+](=O)[O-] | O=CCCC[CH-][N+](=O)[O-] | 1461 |
| azidocarbonyl | [N-]=[N+]=NC(=O)CCCCC=O | [N-]=[N+]=NC(=O)[CH-]CCCC=O | 1463 |
| peroxycarboxy | O=CCCCCC(=O)OO | O=CCCC[CH-]C(=O)OO | 1483 |
| formyl | O=CCCCCC=O | O=C[CH-]CCCC=O | 1498 |
| acetyl | CC(=O)CCCCC=O | CC(=O)[CH-]CCCC=O | 1507 |
| carboxy | O=CCCCCC(=O)O | O=CCCC[CH-]C(=O)O | 1513 |
| methoxycarbonyl | COC(=O)CCCCC=O | COC(=O)[CH-]CCCC=O | 1520 |
| methylsulfonyl | CS(=O)(=O)CCCCC=O | CS(=O)(=O)[CH-]CCCC=O | 1523 |
| carbamoyl | NC(=O)CCCCC=O | NC(=O)[CH-]CCCC=O | 1535 |
| cyano | N#CCCCCC=O | N#C[CH-]CCCC=O | 1539 |